## Heats of reaction (calculated, isolated molecules, 298.15 K, ±3 kJ/mol)

| reaction | reaction enthalpy (kJ/mol) | Gibbs energy of reaction (kJ/mol) |
| --- | --- | --- |
| NNCc1onnc1[N+](=O)[O-] + water, O = NNCc1cnno1 + nitric acid, O[N+](=O)[O-] | 88.8 | 83.2 |
| CNN + Cc1cnno1 = NNCc1cnno1 + methane, C | -11.3 | -2.9 |
| NNC(Cl)c1nnc[nH]1 + hydrogen chloride, Cl = NNCc1nnc[nH]1 + chlorine, ClCl | 137.8 | 133.3 |
| CNN + Cc1nnc[nH]1 = NNCc1nnc[nH]1 + methane, C | -21.9 | -12.5 |
| NNCn1nc(Cl)nc1F + hydrogen chloride, Cl = NNCn1ncnc1F + chlorine, ClCl | 111.8 | 109.7 |
| NNCn1nc([N+](=O)[O-])nc1F + water, O = NNCn1ncnc1F + nitric acid, O[N+](=O)[O-] | 90.8 | 85.4 |